Computed bond lengths and angles (isolated molecules, atoms numbered as in the SMILES, hydrogens last)

CC(=O)c1nsc(S[C@@H](S)/N=C\c2ccc3c(n2)CCCC3)n1:

bond: length (Å)
- C1-C2: 1.502
- C2=O3: 1.210
- C2-C4: 1.500
- C4:N5: 1.323
- N5:S6: 1.636
- S6:C7: 1.717
- C7-S8: 1.752
- S8-C9: 1.836
- C9-S10: 1.807
- C9-N11: 1.442
- N11=C12: 1.278
- C12-C13: 1.483
- C13:C14: 1.394
- C14:C15: 1.387
- C15:C16: 1.390
- C16:C17: 1.405
- C17:N18: 1.335
- C17-C19: 1.505
- C19-C20: 1.523
- C20-C21: 1.523
- C21-C22: 1.523
- C7:N23: 1.311
- N23:C4: 1.362
- N18:C13: 1.338
- C22-C16: 1.506
- C1-H24: 1.090
- C1-H25: 1.089
- C1-H26: 1.085
- C9-H27: 1.085
- S10-H28: 1.339
- C12-H29: 1.089
- C14-H30: 1.081
- C15-H31: 1.083
- C19-H32: 1.094
- C19-H33: 1.090
- C20-H34: 1.090
- C20-H35: 1.091
- C21-H36: 1.094
- C21-H37: 1.090
- C22-H38: 1.091
- C22-H39: 1.094

angle: value (degrees)
- C1-C2-O3: 123.2
- C1-C2-C4: 116.4
- O3-C2-C4: 120.4
- C2-C4-N5: 119.4
- C2-C4-N23: 120.9
- N5-C4-N23: 119.7
- C4-N5-S6: 107.3
- N5-S6-C7: 93.0
- S6-C7-S8: 122.1
- S6-C7-N23: 111.6
- S8-C7-N23: 126.3
- C7-S8-C9: 97.3
- S8-C9-S10: 107.5
- S8-C9-N11: 107.9

C[C@@H](NC(=O)CBr)n1nnnc1C(=O)O[C@@H](C#N)S(C)(=O)=O:

bond: length (Å)
- C1-C2: 1.512
- C2-N3: 1.438
- N3-C4: 1.353
- C4=O5: 1.219
- C4-C6: 1.514
- C6-Br7: 1.937
- C2-N8: 1.471
- N8:N9: 1.340
- N9:N10: 1.293
- N10:N11: 1.354
- N11:C12: 1.315
- C12-C13: 1.476
- C13=O14: 1.196
- C13-O15: 1.352
- O15-C16: 1.413
- C16-C17: 1.458
- C17#N18: 1.155
- C16-S19: 1.827
- S19-C20: 1.760
- S19=O21: 1.428
- S19=O22: 1.427
- C12:N8: 1.343
- C1-H23: 1.088
- C1-H24: 1.087
- C1-H25: 1.087
- C2-H26: 1.086
- N3-H27: 1.008
- C6-H28: 1.085
- C6-H29: 1.084
- C16-H30: 1.091
- C20-H31: 1.086
- C20-H32: 1.088
- C20-H33: 1.087

angle: value (degrees)
- C1-C2-N3: 110.9
- C1-C2-N8: 110.4
- N3-C2-N8: 109.7
- C2-N3-C4: 119.7
- N3-C4-O5: 122.7
- N3-C4-C6: 118.8
- O5-C4-C6: 118.5
- C4-C6-Br7: 116.1
- C2-N8-N9: 121.0
- C2-N8-C12: 130.6
- N9-N8-C12: 107.6
- N8-N9-N10: 107.0
- N9-N10-N11: 110.9
- N10-N11-C12: 105.3

C[C@@H](NC(=O)CBr)n1nnnc1C(=O)O[C@H](C#N)S(C)(=O)=O:

bond: length (Å)
- C1-C2: 1.512
- C2-N3: 1.438
- N3-C4: 1.353
- C4=O5: 1.219
- C4-C6: 1.513
- C6-Br7: 1.937
- C2-N8: 1.470
- N8:N9: 1.341
- N9:N10: 1.292
- N10:N11: 1.356
- N11:C12: 1.314
- C12-C13: 1.477
- C13=O14: 1.198
- C13-O15: 1.346
- O15-C16: 1.416
- C16-C17: 1.462
- C17#N18: 1.156
- C16-S19: 1.822
- S19-C20: 1.759
- S19=O21: 1.427
- S19=O22: 1.425
- C12:N8: 1.343
- C1-H23: 1.088
- C1-H24: 1.087
- C1-H25: 1.087
- C2-H26: 1.086
- N3-H27: 1.007
- C6-H28: 1.085
- C6-H29: 1.084
- C16-H30: 1.091
- C20-H31: 1.088
- C20-H32: 1.086
- C20-H33: 1.087

angle: value (degrees)
- C1-C2-N3: 111.0
- C1-C2-N8: 110.5
- N3-C2-N8: 109.7
- C2-N3-C4: 119.7
- N3-C4-O5: 122.6
- N3-C4-C6: 119.0
- O5-C4-C6: 118.4
- C4-C6-Br7: 116.1
- C2-N8-N9: 121.2
- C2-N8-C12: 130.4
- N9-N8-C12: 107.5
- N8-N9-N10: 107.0
- N9-N10-N11: 110.9
- N10-N11-C12: 105.3

CC(=O)C[C@@H](CN)c1ccc([N+](=O)[O-])cc1:

bond: length (Å)
- C1-C2: 1.505
- C2=O3: 1.212
- C2-C4: 1.513
- C4-C5: 1.525
- C5-C6: 1.530
- C6-N7: 1.460
- C5-C8: 1.509
- C8:C9: 1.395
- C9:C10: 1.388
- C10:C11: 1.385
- C11-N12: 1.467
- N12=O13: 1.223
- N12-O14: 1.222
- C11:C15: 1.386
- C15:C16: 1.387
- C16:C8: 1.398
- C1-H17: 1.085
- C1-H18: 1.090
- C1-H19: 1.091
- C4-H20: 1.094
- C4-H21: 1.094
- C5-H22: 1.092
- C6-H23: 1.092
- C6-H24: 1.095
- N7-H25: 1.010
- N7-H26: 1.012
- C9-H27: 1.081
- C10-H28: 1.078
- C15-H29: 1.078
- C16-H30: 1.082

angle: value (degrees)
- C1-C2-O3: 121.9
- C1-C2-C4: 116.2
- O3-C2-C4: 121.9
- C2-C4-C5: 113.6
- C4-C5-C6: 110.9
- C4-C5-C8: 111.3
- C6-C5-C8: 111.7
- C5-C6-N7: 109.8
- C5-C8-C9: 120.5
- C5-C8-C16: 120.8
- C9-C8-C16: 118.7
- C8-C9-C10: 121.1
- C9-C10-C11: 118.5
- C10-C11-N12: 119.0

COC(=O)c1ccc2cncc(C(F)(F)F)c2c1:

bond: length (Å)
- C1-O2: 1.433
- O2-C3: 1.338
- C3=O4: 1.206
- C3-C5: 1.491
- C5:C6: 1.414
- C6:C7: 1.368
- C7:C8: 1.414
- C8:C9: 1.419
- C9:N10: 1.310
- N10:C11: 1.360
- C11:C12: 1.370
- C12-C13: 1.500
- C13-F14: 1.341
- C13-F15: 1.333
- C13-F16: 1.341
- C12:C17: 1.424
- C17:C18: 1.416
- C18:C5: 1.375
- C17:C8: 1.413
- C1-H19: 1.086
- C1-H20: 1.083
- C1-H21: 1.086
- C6-H22: 1.080
- C7-H23: 1.082
- C9-H24: 1.085
- C11-H25: 1.079
- C18-H26: 1.078

angle: value (degrees)
- C1-O2-C3: 114.3
- O2-C3-O4: 123.7
- O2-C3-C5: 112.6
- O4-C3-C5: 123.6
- C3-C5-C6: 117.2
- C3-C5-C18: 121.5
- C6-C5-C18: 121.3
- C5-C6-C7: 119.8
- C6-C7-C8: 120.1
- C7-C8-C9: 121.5
- C7-C8-C17: 120.2
- C9-C8-C17: 118.3
- C8-C9-N10: 124.5
- C9-N10-C11: 117.1